**Conformers of CO/C(CC(F)F)=N\Cc1ccc(F)cc1 (computed, gas phase, atoms numbered as in the SMILES, hydrogens last, machine-learned potential, ±0.4 kJ/mol)**

conformer: shape | energy above the lowest (kJ/mol)
- 1: C1-O2-C3-C4 2°; O2-C3-C4-C5 99°; C3-C4-C5-F6 -64°; C3-N8-C9-C10 -176°; N8-C9-C10-C11 -23° | 0.00
- 2: C1-O2-C3-C4 -4°; O2-C3-C4-C5 -98°; C3-C4-C5-F6 -177°; C3-N8-C9-C10 85°; N8-C9-C10-C11 -106° | 0.24
- 3: C1-O2-C3-C4 3°; O2-C3-C4-C5 -169°; C3-C4-C5-F6 -169°; C3-N8-C9-C10 -82°; N8-C9-C10-C11 -65° | 0.39
- 4: C1-O2-C3-C4 -4°; O2-C3-C4-C5 170°; C3-C4-C5-F6 -75°; C3-N8-C9-C10 -80°; N8-C9-C10-C11 -61° | 0.49
- 5: C1-O2-C3-C4 0°; O2-C3-C4-C5 -101°; C3-C4-C5-F6 -178°; C3-N8-C9-C10 -84°; N8-C9-C10-C11 115° | 0.66